Bond lengths and angles, calculated (isolated molecules, atoms numbered as in the SMILES, hydrogens last)

**N#CN(C(F)(F)F)S(=O)(=O)c1nc(OC(F)(F)F)nn1C(N)=O**

bond     length (Å)
N1#C2    1.157
C2-N3    1.350
N3-C4    1.450
C4-F5    1.318
C4-F6    1.319
C4-F7    1.321
N3-S8    1.685
S8=O9    1.409
S8=O10   1.409
S8-C11   1.781
C11:N12  1.314
N12:C13  1.353
C13-O14  1.345
O14-C15  1.374
C15-F16  1.315
C15-F17  1.322
C15-F18  1.319
C13:N19  1.313
N19:N20  1.359
N20-C21  1.438
C21-N22  1.337
C21=O23  1.201
N20:C11  1.348
N22-H24  1.002
N22-H25  1.004

angle      value (degrees)
N1-C2-N3   178.8
C2-N3-C4   119.3
C2-N3-S8   118.4
C4-N3-S8   121.4
N3-C4-F5   108.5
N3-C4-F6   110.6
N3-C4-F7   111.0
F5-C4-F6   109.0
F5-C4-F7   109.3
F6-C4-F7   108.4
N3-S8-O9   105.9
N3-S8-O10  105.5
N3-S8-C11  98.8
O9-S8-O10  125.5

**COc1cc(O)ccc1CO**

bond     length (Å)
C1-O2    1.417
O2-C3    1.365
C3:C4    1.386
C4:C5    1.395
C5-O6    1.364
C5:C7    1.385
C7:C8    1.395
C8:C9    1.384
C9-C10   1.502
C10-O11  1.421
C9:C3    1.404
C1-H12   1.085
C1-H13   1.090
C1-H14   1.091
C4-H15   1.078
O6-H16   0.959
C7-H17   1.082
C8-H18   1.082
C10-H19  1.088
C10-H20  1.094
O11-H21  0.960

angle       value (degrees)
C1-O2-C3    117.2
O2-C3-C4    123.5
O2-C3-C9    115.0
C4-C3-C9    121.5
C3-C4-C5    118.9
C4-C5-O6    116.2
C4-C5-C7    121.0
O6-C5-C7    122.8
C5-C7-C8    118.8
C7-C8-C9    121.9
C8-C9-C10   122.4
C8-C9-C3    117.9
C10-C9-C3   119.8
C9-C10-O11  113.2